# Tautomeric equilibria, calculated (isolated molecules, 298.15 K, ±0.4 to 0.8 kcal/mol)

| tautomer A | tautomer B | ΔH (A to B) (kcal/mol) | ΔG (A to B) (kcal/mol) |
| --- | --- | --- | --- |
| COC(O)=CSCCc1ccccc1 | COC(=O)CSCCc1ccccc1 | -21.7 | -21.2 |
| CNc1nc[nH]c1C | CNc1[nH]cnc1C | 1.2 | 1.1 |
| C=CCSCC(=C)O | C=CCSCC(C)=O | -10.5 | -11.2 |
| C=CCSC=C(C)O | C=CCSCC(C)=O | -6.3 | -6.5 |
| CC(=O)Oc1ccnc(=N)[nH]1 | CC(=O)Oc1ccnc(N)n1 | -20.5 | -20.4 |
| CC(=O)Oc1cc[nH]c(=N)n1 | CC(=O)Oc1ccnc(N)n1 | -16.1 | -16.0 |
| C=C(O)Oc1ccnc(N)n1 | CC(=O)Oc1ccnc(N)n1 | -19.7 | -20.7 |
| C=C(O)Oc1ccnc(=N)[nH]1 | CC(=O)Oc1ccnc(N)n1 | -44.1 | -44.3 |
| CC(C)c1nc2cc(-c3ccccc3)ccc2[nH]1 | CC(C)c1nc2ccc(-c3ccccc3)cc2[nH]1 | -0.2 | -0.1 |
| CC(C)=C1Nc2ccc(-c3ccccc3)cc2N1 | CC(C)c1nc2ccc(-c3ccccc3)cc2[nH]1 | -20.6 | -19.1 |
| O=C(O)c1cccc(OC=CO)c1 | O=CCOc1cccc(C(=O)O)c1 | -4.6 | -4.8 |
| C#CC1CC(=S)C(O)O1 | C#CC1CC(S)C(=O)O1 | -23.8 | -23.7 |
| C#CC1CC(S)=C(O)O1 | C#CC1CC(S)C(=O)O1 | -19.5 | -19.4 |
| C#CC1C=C(S)C(O)O1 | C#CC1CC(S)C(=O)O1 | -22.5 | -22.0 |
| CC(=O)c1cccc(C(=O)NCN=C(C)O)c1 | CC(=O)NCNC(=O)c1cccc(C(C)=O)c1 | -13.0 | -14.3 |
| CC(=O)c1cccc(C(O)=NCN=C(C)O)c1 | CC(=O)NCNC(=O)c1cccc(C(C)=O)c1 | -25.6 | -26.9 |
| C=C(O)c1cccc(C(=O)NCN=C(C)O)c1 | CC(=O)NCNC(=O)c1cccc(C(C)=O)c1 | -25.1 | -26.6 |
| C=C(O)NCNC(=O)c1cccc(C(=C)O)c1 | CC(=O)NCNC(=O)c1cccc(C(C)=O)c1 | -42.0 | -42.3 |
| C=C(O)OC1CCCC(CC)C1 | CCC1CCCC(OC(C)=O)C1 | -26.3 | -27.0 |
| C=C(O)N=CCC#N | CC(=O)NC=CC#N | -27.4 | -28.0 |
| C=C(O)NC=CC#N | CC(=O)NC=CC#N | -23.0 | -23.5 |
| CC(O)=NC=CC#N | CC(=O)NC=CC#N | -13.7 | -13.6 |
| CC(=O)N=CCC#N | CC(=O)NC=CC#N | -13.4 | -13.1 |
| CC(O)=CC(O)CCc1ccccc1 | CC(=O)CC(O)CCc1ccccc1 | -11.1 | -11.3 |
| C=C(O)CC(O)CCc1ccccc1 | CC(=O)CC(O)CCc1ccccc1 | -12.6 | -13.4 |